Computed geometry (isolated molecules, Å, at the energy minimum)

26
C9H12F3NO
H 1.3693 0.0434 1.1602
O -0.0659 1.7479 2.3381
H -2.7740 -0.0726 2.7407
H -0.4456 0.9075 -2.6110
H 0.9905 -2.3823 0.8263
H -1.8519 0.6387 4.0779
C -2.1293 0.7533 3.0324
C 0.1400 -1.1562 -2.3150
C 0.5243 -2.0746 -1.1959
F 2.4874 1.8390 -0.1323
H -2.6715 1.6899 2.9329
C 0.5410 -0.2458 0.5113
C 0.4677 0.7481 -0.6597
F 2.6406 0.1576 -1.4610
C -0.3754 0.1842 -1.8008
F 1.7804 2.0040 -2.1601
H -0.6273 -1.6307 -2.9289
C -0.8661 0.8383 2.2125
C 0.7108 -1.6691 0.0610
N -0.6685 -0.1693 1.3196
C 1.8489 1.1805 -1.1031
H -1.3398 -0.9117 1.2463
H -1.3843 0.0486 -1.4059
H 0.0135 1.6635 -0.2797
H 1.0042 -1.0136 -2.9679
H 0.6809 -3.1186 -1.4378

Structure: CC(=O)N[C@H]1C=CCC[C@@H]1C(F)(F)F

32
C15H14O3
C 1.5322 2.0063 -0.5583
C -3.4660 -2.2447 0.3275
H 0.9623 -1.1204 0.5861
H -3.8957 -0.1827 -2.6541
H 3.1183 -0.7177 1.6650
C 0.8551 0.7952 -0.3676
O -2.4215 -2.8284 0.2572
C 2.6849 0.0574 1.0525
O 4.5425 1.5921 1.3956
H 4.5264 0.3921 3.0883
C -2.6629 -0.4029 -0.9237
H 6.0879 1.0521 2.5552
C -1.9478 0.7259 -2.9007
H -2.1384 1.0631 -3.9095
H 3.2728 3.1832 -0.0938
C 3.3397 1.2685 0.8513
H 1.0810 2.7794 -1.1654
H -1.2775 -0.4765 0.7043
H 5.3503 -0.2997 1.6692
H 0.0519 1.4955 -2.8618
H -4.9399 -2.0367 1.8420
C -4.6980 -2.7232 1.0330
C -1.4477 -0.1486 -0.3102
H -4.5228 -3.7174 1.4269
C 1.4519 -0.1662 0.4427
C -0.4537 0.5423 -1.0051
O -3.7012 -1.0267 -0.2358
C 5.1507 0.6193 2.2226
H -5.5390 -2.7299 0.3437
C 2.7553 2.2443 0.0418
C -0.7184 0.9784 -2.3069
C -2.9330 0.0267 -2.2120

Structure: COc1ccc(-c2cccc(OC(C)=O)c2)cc1

25
C8H15NO
H -0.4120 1.0781 2.9109
C 1.2371 1.5022 -2.3692
N -0.7658 -0.1908 -0.1632
H -1.8152 -0.6204 2.1930
H -2.6230 -1.2953 -0.1445
C 1.3250 1.0905 -0.8821
H 1.1580 0.6356 3.6244
H -0.4715 0.3205 -3.3042
C -0.1666 0.8557 -2.4078
H 0.7134 -0.9099 -1.4925
C -0.9686 -1.3124 2.1060
H -0.9364 1.5732 -2.1267
C -0.5527 -1.3799 0.6658
H -1.3638 -1.9569 -1.2991
H 0.9322 0.5950 1.8624
H 2.2817 0.7587 -0.4845
C 0.2450 0.0330 -1.1746
O 0.0712 -0.9357 2.9808
C -1.5772 -1.3842 -0.4045
H -1.2881 -2.3003 2.4377
H 0.9070 1.8661 -0.2412
H 1.9479 0.9473 -2.9789
H 0.3541 -1.9449 0.4712
H 1.3140 2.5597 -2.6059
C 0.4542 0.4151 2.8266

Structure: COC[C@H]1C[N@]1C1CCC1